Reaction enthalpies from bond strengths, calculated (gas phase, 298.15 K, bond dissociation enthalpies in kcal/mol, ±0.6 kcal/mol)

COc1cccc(CCNC(C)=O)c1 + chloromethane (CCl) → CCc1cccc(OC)c1 + CC(=O)NCCl
Broken: C-C in COc1cccc(CCNC(C)=O)c1 72.7, C-Cl in chloromethane (CCl) 83.6
Formed: C-C in CCc1cccc(OC)c1 77.4, C-Cl in CC(=O)NCCl 77.1
ΔH = 156.3 - 154.5 = 1.8 kcal/mol

COc1cccc(CCOC(C)=O)c1 + bromine (BrBr) → COc1cccc(CBr)c1 + CC(=O)OCBr
Broken: C-C in COc1cccc(CCOC(C)=O)c1 77.6, Br-Br in bromine (BrBr) 46.0
Formed: C-Br in COc1cccc(CBr)c1 58.5, C-Br in CC(=O)OCBr 66.2
ΔH = 123.6 - 124.7 = -1.1 kcal/mol

COc1cccc(CCS)c1 + ammonia (N) → CON + SCCc1ccccc1
Broken: O-C in COc1cccc(CCS)c1 101.9, N-H in ammonia (N) 107.2
Formed: O-N in CON 55.3, C-H in SCCc1ccccc1 112.6
ΔH = 209.1 - 167.9 = 41.2 kcal/mol

COc1cccc(CC[N+](=O)[O-])c1 + hydrogen peroxide (OO) → water (O) + COc1cccc(C(O)C[N+](=O)[O-])c1
Broken: H-C in COc1cccc(CC[N+](=O)[O-])c1 88.9, O-O in hydrogen peroxide (OO) 50.1
Formed: H-O in water (O) 118.6, C-O in COc1cccc(C(O)C[N+](=O)[O-])c1 84.6
ΔH = 139.0 - 203.2 = -64.2 kcal/mol

CS(=O)(=O)CCc1cccc(C#N)c1 + ammonia (N) → CS(=O)(=O)CCN + benzonitrile (N#Cc1ccccc1)
Broken: C-C in CS(=O)(=O)CCc1cccc(C#N)c1 103.1, N-H in ammonia (N) 107.2
Formed: C-N in CS(=O)(=O)CCN 85.4, C-H in benzonitrile (N#Cc1ccccc1) 113.4
ΔH = 210.3 - 198.8 = 11.5 kcal/mol

CS(=O)(=O)CCc1cccc(C(=O)O)c1 + methane (C) → Cc1cccc(C(=O)O)c1 + CCS(C)(=O)=O
Broken: C-C in CS(=O)(=O)CCc1cccc(C(=O)O)c1 103.3, C-H in methane (C) 104.7
Formed: C-C in Cc1cccc(C(=O)O)c1 103.7, C-H in CCS(C)(=O)=O 101.0
ΔH = 208.0 - 204.7 = 3.3 kcal/mol

CS(=O)(=O)CCc1cccc(C(N)=O)c1 + chlorine (ClCl) → CS(=O)(=O)CCl + NC(=O)c1cccc(CCl)c1
Broken: C-C in CS(=O)(=O)CCc1cccc(C(N)=O)c1 82.2, Cl-Cl in chlorine (ClCl) 57.8
Formed: C-Cl in CS(=O)(=O)CCl 82.4, C-Cl in NC(=O)c1cccc(CCl)c1 71.7
ΔH = 140.0 - 154.1 = -14.1 kcal/mol

CS(=O)(=O)CCc1cccc(C2CC2)c1 + methane (C) → dimethyl sulfone (CS(C)(=O)=O) + CCc1cccc(C2CC2)c1
Broken: S-C in CS(=O)(=O)CCc1cccc(C2CC2)c1 74.5, C-H in methane (C) 104.7
Formed: S-C in dimethyl sulfone (CS(C)(=O)=O) 72.3, C-H in CCc1cccc(C2CC2)c1 101.7
ΔH = 179.2 - 174.0 = 5.2 kcal/mol